Proton affinities (calculated, isolated molecules, 298.15 K, ±1.8 kJ/mol)

CC(F)CCCO

{"ion_formed": "CC(F)CCC[OH2+]", "atom": "O", "proton_affinity_kj_per_mol": 845.5}

CC(F)CCO

{"ion_formed": "CC(F)CC[OH2+]", "atom": "O", "proton_affinity_kj_per_mol": 818.7}